**Enthalpies of isomers, calculated (isolated molecules, 298.15 K, ±1.3 kJ/mol)**

C19H28N2O2S

| isomer | enthalpy above the lowest of these (kJ/mol) |
| --- | --- |
| C=CN1[C@H]2SC[C@H](C(=O)OC)[C@H]2CC[C@@]1(C)C#C[C@H]1CCCCN1 | 0 |
| C=CN1[C@H]2SC[C@H](C(=O)OC)[C@H]2CC[C@]1(C)C#C[C@@H]1CCCCN1 | 13 |
| C=CN1[C@H]2SC[C@H](C(=O)OC)[C@@H]2CC[C@@]1(C)C#C[C@@H]1CCCCN1 | 32 |
| C=CN1[C@H]2SC[C@H](C(=O)OC)[C@@H]2CC[C@]1(C)C#C[C@@H]1CCCCN1 | 42 |

C11H23N2O4P

| isomer | enthalpy above the lowest of these (kJ/mol) |
| --- | --- |
| CC(=O)O[C@H]1CC[C@H](C[C@@H](O)P(C)C)[C@@H](NO)N1 | 0 |
| CC(=O)O[C@H]1CC[C@H](C[C@@H](O)P(C)C)[C@H](NO)N1 | 11 |
| CC(=O)O[C@H]1CC[C@H](C[C@H](O)P(C)C)[C@@H](NO)N1 | 11 |
| CC(=O)O[C@H]1CC[C@H](C[C@H](O)P(C)C)[C@H](NO)N1 | 14 |